Enthalpies of homolysis, computed (gas phase, 298.15 K, ±0.4 kcal/mol)

**CC(N)c1ccncc1**

| bond | radicals formed | enthalpy of homolysis (kcal/mol) |
| --- | --- | --- |
| C-C | [CH3] (methyl radical) + N[CH]c1ccncc1 | 70.7 |
| C-N | C[CH]c1ccncc1 + [NH2] (amino radical) | 75.0 |
| C-H | C[C](N)c1ccncc1 + [H] (hydrogen atom) | 79.5 |
| C-C | C[CH]N + [c]1ccncc1 | 95.7 |
| N-H | CC([NH])c1ccncc1 + [H] (hydrogen atom) | 101.3 |
| C-H | [CH2]C(N)c1ccncc1 + [H] (hydrogen atom) | 102.4 |
| C-H | CC(N)c1c[c]ncc1 + [H] (hydrogen atom) | 107.2 |
| C-H | CC(N)c1[c]cncc1 + [H] (hydrogen atom) | 113.0 |

**CCC(N)C#N**

| bond | radicals formed | enthalpy of homolysis (kcal/mol) |
| --- | --- | --- |
| C-C | [CH2]C (ethyl radical) + N#C[CH]N | 74.2 |
| C-N | CC[CH]C#N + [NH2] (amino radical) | 77.9 |
| C-H | CC[C](N)C#N + [H] (hydrogen atom) | 83.3 |
| C-C | [CH3] (methyl radical) + [CH2]C(N)C#N | 91.8 |
| C-H | C[CH]C(N)C#N + [H] (hydrogen atom) | 100.3 |
| C-H | [CH2]CC(N)C#N + [H] (hydrogen atom) | 101.6 |
| N-H | CCC([NH])C#N + [H] (hydrogen atom) | 102.7 |
| C-C | CC[CH]N + [C]#N | 113.4 |

**CCC(N)CC(F)(F)F**

| bond | radicals formed | enthalpy of homolysis (kcal/mol) |
| --- | --- | --- |
| C-C | [CH2]C (ethyl radical) + N[CH]CC(F)(F)F | 81.3 |
| C-N | CC[CH]CC(F)(F)F + [NH2] (amino radical) | 86.1 |
| C-C | CC[CH]N + [CH2]C(F)(F)F | 86.3 |
| C-C | [CH3] (methyl radical) + [CH2]C(N)CC(F)(F)F | 90.3 |
| C-H | CC[C](N)CC(F)(F)F + [H] (hydrogen atom) | 91.1 |
| C-H | C[CH]C(N)CC(F)(F)F + [H] (hydrogen atom) | 99.3 |
| C-H | [CH2]CC(N)CC(F)(F)F + [H] (hydrogen atom) | 100.9 |
| C-C | [CH2]C(N)CC + F[C](F)F | 101.6 |
| C-H | CCC(N)[CH]C(F)(F)F + [H] (hydrogen atom) | 101.9 |
| N-H | CCC([NH])CC(F)(F)F + [H] (hydrogen atom) | 102.0 |
| C-F | CCC(N)C[C](F)F + [F] (fluorine atom) | 127.0 |

**CCC(N)CCl**

| bond | radicals formed | enthalpy of homolysis (kcal/mol) |
| --- | --- | --- |
| C-C | [CH2]C (ethyl radical) + N[CH]CCl | 79.8 |
| C-C | CC[CH]N + [CH2]Cl | 83.3 |
| C-N | CC[CH]CCl + [NH2] (amino radical) | 85.7 |
| C-Cl | [CH2]C(N)CC + [Cl] (chlorine atom) | 86.3 |
| C-H | CC[C](N)CCl + [H] (hydrogen atom) | 88.8 |
| C-C | [CH3] (methyl radical) + [CH2]C(N)CCl | 89.7 |
| C-H | CCC(N)[CH]Cl + [H] (hydrogen atom) | 98.3 |
| C-H | C[CH]C(N)CCl + [H] (hydrogen atom) | 99.6 |
| N-H | CCC([NH])CCl + [H] (hydrogen atom) | 101.2 |
| C-H | [CH2]CC(N)CCl + [H] (hydrogen atom) | 101.3 |

**CCC(N)CO**

| bond | radicals formed | enthalpy of homolysis (kcal/mol) |
| --- | --- | --- |
| C-C | CC[CH]N + [CH2]O | 82.5 |
| C-C | [CH2]C (ethyl radical) + N[CH]CO | 83.6 |
| C-N | CC[CH]CO + [NH2] (amino radical) | 88.9 |
| C-C | [CH3] (methyl radical) + [CH2]C(N)CO | 89.6 |
| C-H | CC[C](N)CO + [H] (hydrogen atom) | 92.1 |
| C-H | CCC(N)[CH]O + [H] (hydrogen atom) | 93.6 |
| C-O | [CH2]C(N)CC + [OH] (hydroxyl radical) | 96.9 |
| C-H | C[CH]C(N)CO + [H] (hydrogen atom) | 99.1 |
| N-H | CCC([NH])CO + [H] (hydrogen atom) | 101.3 |
| C-H | [CH2]CC(N)CO + [H] (hydrogen atom) | 102.1 |
| O-H | CCC(N)C[O] + [H] (hydrogen atom) | 106.7 |

**CCC(N)COC**

| bond | radicals formed | enthalpy of homolysis (kcal/mol) |
| --- | --- | --- |
| C-C | CC[CH]N + [CH2]OC | 81.2 |
| C-C | [CH2]C (ethyl radical) + COC[CH]N | 82.3 |
| C-O | CCC(N)C[O] + [CH3] (methyl radical) | 84.1 |
| C-O | [CH2]C(N)CC + C[O] (methoxy radical) | 87.2 |
| C-N | CC[CH]COC + [NH2] (amino radical) | 88.0 |
| C-C | [CH3] (methyl radical) + [CH2]C(N)COC | 89.8 |
| C-H | CC[C](N)COC + [H] (hydrogen atom) | 91.7 |
| C-H | CCC(N)[CH]OC + [H] (hydrogen atom) | 96.1 |
| C-H | [CH2]OCC(N)CC + [H] (hydrogen atom) | 96.7 |
| C-H | C[CH]C(N)COC + [H] (hydrogen atom) | 99.1 |
| N-H | CCC([NH])COC + [H] (hydrogen atom) | 100.6 |
| C-H | [CH2]CC(N)COC + [H] (hydrogen atom) | 101.3 |